## Reaction energies (computed, isolated molecules, 298.15 K, ±0.03 eV)

reaction: type | reaction enthalpy (eV) | Gibbs energy of reaction (eV)
N#CCC(O)(C#N)C=C(O)C(F)F → N#CCC(=O)C=C(O)C(F)F + C#N (hydrogen cyanide): reverse of the addition of hydrogen cyanide to the carbonyl group | 0.021 | -0.449
N#CCC(=O)CC(O)(Br)C(F)F → N#CCC(=O)C=C(O)C(F)F + Br (hydrogen bromide): reverse of the addition of hydrogen bromide to the C=C bond | 0.358 | -0.121
N#CCC(=O)C(Cl)C(O)C(F)F → N#CCC(=O)C=C(O)C(F)F + Cl (hydrogen chloride): reverse of the addition of hydrogen chloride to the C=C bond | -0.010 | -0.467
N#CCC(=O)C(O)C(O)C(F)F → N#CCC(=O)C=C(O)C(F)F + O (water): reverse of the addition of water to the C=C bond | -0.035 | -0.534
N#CCC(=O)C(O)C(O)c1ccc([N+](=O)[O-])cc1 → N#CCC(=O)C=C(O)c1ccc([N+](=O)[O-])cc1 + O (water): reverse of the addition of water to the C=C bond | -0.351 | -0.843
N#CCC(=O)C=C(O)c1ccc(N)cc1 + 2 O (water) → N#CCC(=O)C=C(O)c1ccc([N+](=O)[O-])cc1 + 3 [H][H] (hydrogen): reverse of the reduction of the nitro group with hydrogen | 4.904 | 4.764
N#CCC(O)C=C(O)c1ccc([N+](=O)[O-])cc1 → N#CCC(=O)C=C(O)c1ccc([N+](=O)[O-])cc1 + [H][H] (hydrogen): reverse of the hydrogenation of the C=O bond | 0.275 | -0.097
NC(=O)CC(=O)C=C(O)c1ccc([N+](=O)[O-])cc1 → N#CCC(=O)C=C(O)c1ccc([N+](=O)[O-])cc1 + O (water): reverse of the addition of water to the C≡N bond | 0.866 | 0.352
N#CCC(O)(Br)C(Br)C(=O)CF → N#CCC(O)=CC(=O)CF + BrBr (bromine): reverse of the addition of bromine to the C=C bond | 0.512 | 0.016
N#CCC1(O)CC=CCC1C(=O)CF → N#CCC(O)=CC(=O)CF + C=CC=C (1,3-butadiene): reverse of the Diels-Alder reaction with 1,3-butadiene | 1.254 | 0.608
CC=C(O)CC#N + O=CCF → N#CCC(O)=CC(=O)CF + C (methane): reverse of the exchange of groups with methane | -0.922 | -0.755
N#CC(Cl)C(O)=CC(=O)CF + Cl (hydrogen chloride) → N#CCC(O)=CC(=O)CF + ClCl (chlorine): reverse of the chlorination of a saturated carbon | 0.860 | 0.831
N#Cc1ccc(C(Cl)C(=O)C=CO)cc1 + Cl (hydrogen chloride) → N#Cc1ccc(CC(=O)C=CO)cc1 + ClCl (chlorine): reverse of the chlorination of a saturated carbon | 1.129 | 1.096
N#Cc1ccc(CC(=O)C=CO)c([N+](=O)[O-])c1 + O (water) → N#Cc1ccc(CC(=O)C=CO)cc1 + O[N+](=O)[O-] (nitric acid): reverse of the nitration of the aromatic ring with nitric acid | 1.161 | 1.071
N#Cc1ccc(CC(=O)CCO)cc1 → N#Cc1ccc(CC(=O)C=CO)cc1 + [H][H] (hydrogen): reverse of the hydrogenation of the C=C bond | 0.699 | 0.348
NC(=O)c1ccc(CC(=O)C=CO)cc1 → N#Cc1ccc(CC(=O)C=CO)cc1 + O (water): reverse of the addition of water to the C≡N bond | 0.758 | 0.262